Reaction energies (calculated, isolated molecules, 298.15 K, from a machine-learned potential, ±0.9 kcal/mol)

reaction	type	ΔH (kcal/mol)
N#Cc1ccc(C(Br)(C=CC2CC2)CBr)cc1 → C=C(C=CC1CC1)c1ccc(C#N)cc1 + BrBr (bromine)	reverse of the addition of bromine to the C=C bond	20.1
C=C(C=CC1CC1)c1ccc(C#N)c([N+](=O)[O-])c1 + O (water) → C=C(C=CC1CC1)c1ccc(C#N)cc1 + O[N+](=O)[O-] (nitric acid)	reverse of the nitration of the aromatic ring with nitric acid	22.0
C=C(C=CC1CC1)c1ccc(C#N)c(Cl)c1 + Cl (hydrogen chloride) → C=C(C=CC1CC1)c1ccc(C#N)cc1 + ClCl (chlorine)	reverse of the chlorination of the aromatic ring	27.4
C=C(C=CC1CC1Cl)c1ccc(C#N)cc1 + Cl (hydrogen chloride) → C=C(C=CC1CC1)c1ccc(C#N)cc1 + ClCl (chlorine)	reverse of the chlorination of a saturated carbon	26.6
C=Cc1ccc(C#N)cc1 + CC=CC1CC1 → C=C(C=CC1CC1)c1ccc(C#N)cc1 + C (methane)	reverse of the exchange of groups with methane	-9.2
CC(C=CC1CC1)c1ccc(C#N)cc1 → C=C(C=CC1CC1)c1ccc(C#N)cc1 + [H][H] (hydrogen)	reverse of the hydrogenation of the C=C bond	22.7
CC(O)(C=CC1CC1)c1ccc(C#N)cc1 → C=C(C=CC1CC1)c1ccc(C#N)cc1 + O (water)	reverse of the addition of water to the C=C bond	6.0
C=C(C=CC1CC1)c1ccc(C(N)=O)cc1 → C=C(C=CC1CC1)c1ccc(C#N)cc1 + O (water)	reverse of the addition of water to the C≡N bond	15.7